Calculated bond dissociation enthalpy by substituent (gas phase, 298.15 K, ±3 kJ/mol)

substituent,molecule,product,bond dissociation enthalpy (kJ/mol)
acetoxy,C=Cc1cc2cccc(OC(C)=O)c2[nH]1,C=Cc1cc2[c]ccc(OC(C)=O)c2[nH]1 + [H],470.0
formyl,C=Cc1cc2cccc(C=O)c2[nH]1,C=Cc1cc2[c]ccc(C=O)c2[nH]1 + [H],472.7
acetyl,C=Cc1cc2cccc(C(C)=O)c2[nH]1,C=Cc1cc2[c]ccc(C(C)=O)c2[nH]1 + [H],472.8
H,C=Cc1cc2ccccc2[nH]1,C=Cc1cc2[c]cccc2[nH]1 + [H],473.2
carbamoyl,C=Cc1cc2cccc(C(N)=O)c2[nH]1,C=Cc1cc2[c]ccc(C(N)=O)c2[nH]1 + [H],473.2
methylthio,C=Cc1cc2cccc(SC)c2[nH]1,C=Cc1cc2[c]ccc(SC)c2[nH]1 + [H],473.7
benzyl,C=Cc1cc2cccc(Cc3ccccc3)c2[nH]1,C=Cc1cc2[c]ccc(Cc3ccccc3)c2[nH]1 + [H],473.8
mercapto,C=Cc1cc2cccc(S)c2[nH]1,C=Cc1cc2[c]ccc(S)c2[nH]1 + [H],474.0
ethyl,C=Cc1cc2cccc(CC)c2[nH]1,C=Cc1cc2[c]ccc(CC)c2[nH]1 + [H],474.1
ethynyl,C#Cc1cccc2cc(C=C)[nH]c12,C#Cc1cc[c]c2cc(C=C)[nH]c12 + [H],474.1
isopropyl,C=Cc1cc2cccc(C(C)C)c2[nH]1,C=Cc1cc2[c]ccc(C(C)C)c2[nH]1 + [H],474.1
methyl,C=Cc1cc2cccc(C)c2[nH]1,C=Cc1cc2[c]ccc(C)c2[nH]1 + [H],474.1
cyano,C=Cc1cc2cccc(C#N)c2[nH]1,C=Cc1cc2[c]ccc(C#N)c2[nH]1 + [H],474.6
nitro,C=Cc1cc2cccc([N+](=O)[O-])c2[nH]1,C=Cc1cc2[c]ccc([N+](=O)[O-])c2[nH]1 + [H],475.1
dimethylamino,C=Cc1cc2cccc(N(C)C)c2[nH]1,C=Cc1cc2[c]ccc(N(C)C)c2[nH]1 + [H],475.5
chloro,C=Cc1cc2cccc(Cl)c2[nH]1,C=Cc1cc2[c]ccc(Cl)c2[nH]1 + [H],475.9
acetamido,C=Cc1cc2cccc(NC(C)=O)c2[nH]1,C=Cc1cc2[c]ccc(NC(C)=O)c2[nH]1 + [H],475.9
methoxy,C=Cc1cc2cccc(OC)c2[nH]1,C=Cc1cc2[c]ccc(OC)c2[nH]1 + [H],477.0
hydroxy,C=Cc1cc2cccc(O)c2[nH]1,C=Cc1cc2[c]ccc(O)c2[nH]1 + [H],477.2
fluoro,C=Cc1cc2cccc(F)c2[nH]1,C=Cc1cc2[c]ccc(F)c2[nH]1 + [H],477.2

substituent,molecule,product,bond dissociation enthalpy (kJ/mol)
H,CPc1ccc(C)cc1,C[P]c1ccc(C)cc1 + [H],319.4
formyl,Cc1ccc(PCC=O)cc1,Cc1ccc([P]CC=O)cc1 + [H],321.2
dimethylphosphino,Cc1ccc(PCP(C)C)cc1,Cc1ccc([P]CP(C)C)cc1 + [H],323.7
2-oxopropyl,CC(=O)CCPc1ccc(C)cc1,CC(=O)CC[P]c1ccc(C)cc1 + [H],326.3
dimethylamino,Cc1ccc(PCN(C)C)cc1,Cc1ccc([P]CN(C)C)cc1 + [H],326.6
4-cyanophenyl,Cc1ccc(PCc2ccc(C#N)cc2)cc1,Cc1ccc([P]Cc2ccc(C#N)cc2)cc1 + [H],335.0

substituent,molecule,product,bond dissociation enthalpy (kJ/mol)
dimethylamino,CN(C)CC(O)Cc1ccccc1,CN(C)CC([O])Cc1ccccc1 + [H],439.3
tert-butyl,CC(C)(C)CC(O)Cc1ccccc1,CC(C)(C)CC([O])Cc1ccccc1 + [H],442.6
methoxy,COCC(O)Cc1ccccc1,COCC([O])Cc1ccccc1 + [H],445.0
cyclopropyl,OC(Cc1ccccc1)CC1CC1,[O]C(Cc1ccccc1)CC1CC1 + [H],445.7
benzyl,OC(CCc1ccccc1)Cc1ccccc1,[O]C(CCc1ccccc1)Cc1ccccc1 + [H],448.1
vinyl,C=CCC(O)Cc1ccccc1,C=CCC([O])Cc1ccccc1 + [H],448.6
H,CC(O)Cc1ccccc1,CC([O])Cc1ccccc1 + [H],449.1
amino,NCC(O)Cc1ccccc1,NCC([O])Cc1ccccc1 + [H],449.4
acetoxy,CC(=O)OCC(O)Cc1ccccc1,CC(=O)OCC([O])Cc1ccccc1 + [H],450.0
methylthio,CSCC(O)Cc1ccccc1,CSCC([O])Cc1ccccc1 + [H],450.2
mercapto,OC(CS)Cc1ccccc1,[O]C(CS)Cc1ccccc1 + [H],450.3
cyano,N#CCC(O)Cc1ccccc1,N#CCC([O])Cc1ccccc1 + [H],450.4
carbamoyl,NC(=O)CC(O)Cc1ccccc1,NC(=O)CC([O])Cc1ccccc1 + [H],450.4
chloro,OC(CCl)Cc1ccccc1,[O]C(CCl)Cc1ccccc1 + [H],450.8
formyl,O=CCC(O)Cc1ccccc1,[O]C(CC=O)Cc1ccccc1 + [H],451.8
nitro,O=[N+]([O-])CC(O)Cc1ccccc1,[O]C(Cc1ccccc1)C[N+](=O)[O-] + [H],452.7
methoxycarbonyl,COC(=O)CC(O)Cc1ccccc1,COC(=O)CC([O])Cc1ccccc1 + [H],453.4
acetamido,CC(=O)NCC(O)Cc1ccccc1,CC(=O)NCC([O])Cc1ccccc1 + [H],453.9
acetyl,CC(=O)CC(O)Cc1ccccc1,CC(=O)CC([O])Cc1ccccc1 + [H],454.1
carboxy,O=C(O)CC(O)Cc1ccccc1,[O]C(CC(=O)O)Cc1ccccc1 + [H],456.0